Computed conformers (isolated molecules, atoms numbered as in the SMILES, hydrogens last, ±0.1 kcal/mol)

CC#C/C=N/C(=O)COC(C)=O:

conformer: shape, energy above the lowest (kcal/mol)
1: C4-N5-C6-O7 47°; N5-C6-C8-O9 175°; C6-C8-O9-C10 -70°; C8-O9-C10-C11 174°, 0.00
2: C4-N5-C6-O7 61°; N5-C6-C8-O9 24°; C6-C8-O9-C10 64°; C8-O9-C10-C11 -178°, 0.55
3: C4-N5-C6-O7 61°; N5-C6-C8-O9 24°; C6-C8-O9-C10 64°; C8-O9-C10-C11 -179°, 0.55
4: C4-N5-C6-O7 35°; N5-C6-C8-O9 176°; C6-C8-O9-C10 78°; C8-O9-C10-C11 -174°, 0.88
5: C4-N5-C6-O7 -37°; N5-C6-C8-O9 -176°; C6-C8-O9-C10 -176°; C8-O9-C10-C11 180°, 2.56

CC#C/C=N/C(=O)CP(C)C:

1: C4-N5-C6-O7 43°; N5-C6-C8-P9 -94°; C6-C8-P9-C10 -57°, 0.00
2: C4-N5-C6-O7 57°; N5-C6-C8-P9 92°; C6-C8-P9-C10 79°, 1.09
3: C4-N5-C6-O7 57°; N5-C6-C8-P9 90°; C6-C8-P9-C10 77°, 1.10
4: C4-N5-C6-O7 46°; N5-C6-C8-P9 66°; C6-C8-P9-C10 168°, 1.61
5: C4-N5-C6-O7 46°; N5-C6-C8-P9 177°; C6-C8-P9-C10 -50°, 3.01

CC#C/C=N\C(=O)CP(C)C:

1: C4-N5-C6-O7 -85°; N5-C6-C8-P9 93°; C6-C8-P9-C10 56°, 0.00
2: C4-N5-C6-O7 76°; N5-C6-C8-P9 86°; C6-C8-P9-C10 70°, 0.05
3: C4-N5-C6-O7 75°; N5-C6-C8-P9 84°; C6-C8-P9-C10 172°, 0.06
4: C4-N5-C6-O7 57°; N5-C6-C8-P9 99°; C6-C8-P9-C10 45°, 0.86
5: C4-N5-C6-O7 86°; N5-C6-C8-P9 157°; C6-C8-P9-C10 -42°, 1.40

CC#C/C=N/C(=O)Cc1ccc(C)cc1:

1: C4-N5-C6-O7 56°; N5-C6-C8-C9 69°; C6-C8-C9-C10 -100°, 0.00
2: C4-N5-C6-O7 59°; N5-C6-C8-C9 72°; C6-C8-C9-C10 82°, 0.00
3: C4-N5-C6-O7 56°; N5-C6-C8-C9 72°; C6-C8-C9-C10 -91°, 0.02
4: C4-N5-C6-O7 54°; N5-C6-C8-C9 68°; C6-C8-C9-C10 82°, 0.02

CC#C/C=N\C(=O)Cc1ccccc1:

1: C4-N5-C6-O7 80°; N5-C6-C8-C9 80°; C6-C8-C9-C10 79°, 0.00
2: C4-N5-C6-O7 -79°; N5-C6-C8-C9 -80°; C6-C8-C9-C10 96°, 0.01
3: C4-N5-C6-O7 80°; N5-C6-C8-C9 79°; C6-C8-C9-C10 81°, 0.04
4: C4-N5-C6-O7 80°; N5-C6-C8-C9 80°; C6-C8-C9-C10 -97°, 0.06

CC#C/C=N/C(=O)Cc1cccs1:

1: C4-N5-C6-O7 57°; N5-C6-C8-C9 64°; C6-C8-C9-C10 -106°, 0.00
2: C4-N5-C6-O7 58°; N5-C6-C8-C9 63°; C6-C8-C9-C10 -105°, 0.00
3: C4-N5-C6-O7 61°; N5-C6-C8-C9 63°; C6-C8-C9-C10 -108°, 0.01
4: C4-N5-C6-O7 58°; N5-C6-C8-C9 66°; C6-C8-C9-C10 82°, 0.19